Distorted molecules: computed positions (Å), displacements from the relaxed shape (Å), forces (eV/Å, ±0.009) and work on the way back, half of force times distance (eV); atoms in the order of the SMILES, hydrogens last

# C#C/C=C/C=C/C=O

atom,x (Å),y (Å),z (Å),dx (Å),dy (Å),dz (Å),Fx (eV/Å),Fy (eV/Å),Fz (eV/Å),work (eV)
C1,0.093,-4.035,-0.177,0.055,0.056,0.046,-0.690,1.073,-1.106,0.014
C2,-0.032,-2.845,-0.570,-0.117,0.061,-0.117,0.084,-11.461,2.726,0.514
C3,0.086,-1.612,-0.737,-0.058,-0.094,0.012,0.863,12.983,-1.570,0.645
C4,-0.016,-0.526,0.210,0.021,0.028,0.034,-0.261,-3.872,-0.206,0.060
C5,0.136,0.825,-0.171,0.107,-0.024,-0.020,-0.592,2.267,-0.884,0.050
C6,-0.069,1.853,0.730,0.075,0.011,-0.011,-0.254,-0.176,-1.122,0.004
C7,-0.110,3.276,0.216,-0.054,0.035,-0.106,-0.705,-0.320,7.314,0.374
O8,-0.314,4.157,1.112,-0.118,-0.026,0.041,0.475,-1.574,-3.317,0.076
H9,0.054,-5.137,-0.031,0.057,-0.006,-0.018,0.058,1.679,-0.146,0.002
H10,0.296,-1.076,-1.747,-0.050,0.167,0.029,-0.291,-1.680,1.213,0.115
H11,-0.283,-0.831,1.277,-0.043,-0.003,0.074,0.518,0.820,-1.433,0.065
H12,0.250,1.168,-1.294,0.016,0.059,-0.109,0.013,-1.152,2.250,0.157
H13,-0.329,1.619,1.803,0.021,-0.027,0.017,0.469,0.648,-1.330,0.015
H14,0.085,3.436,-0.783,-0.068,0.039,-0.031,0.313,0.763,-2.389,-0.041

Sum of the work: 2.051 eV. Energy above the relaxed shape: 1.953 eV

# COCC[C@H](C(=O)O)C(F)(F)F

atom,x (Å),y (Å),z (Å),dx (Å),dy (Å),dz (Å),Fx (eV/Å),Fy (eV/Å),Fz (eV/Å),work (eV)
C1,-0.715,0.817,2.878,0.004,0.005,-0.036,3.613,-2.135,6.493,0.115
O2,-0.122,0.259,1.875,-0.144,-0.012,0.030,6.444,-0.062,-2.982,0.508
C3,-0.658,-0.612,1.047,0.087,0.032,-0.046,-7.938,-1.785,3.805,0.461
C4,0.210,-1.090,0.027,0.100,0.081,0.065,-4.707,-6.689,-1.167,0.544
C5,0.566,-0.019,-0.719,-0.091,0.025,0.189,1.705,-0.024,-9.239,0.951
C6,-0.355,0.746,-1.533,0.110,0.047,0.078,-10.519,-7.833,-2.573,0.863
O7,-1.476,0.180,-2.041,0.023,-0.020,-0.075,5.171,2.198,2.507,0.057
O8,-0.127,1.905,-1.771,0.046,-0.092,0.013,0.648,8.638,-1.914,0.395
C9,1.541,-0.479,-1.899,-0.089,0.104,0.039,4.085,-4.134,-2.643,0.448
F10,2.723,-1.214,-1.360,0.044,-0.058,-0.022,-3.150,1.759,-0.565,0.114
F11,0.970,-1.507,-2.801,-0.101,-0.003,-0.073,1.043,3.129,2.720,0.157
F12,2.196,0.402,-2.757,0.091,0.018,-0.029,-2.299,-0.981,2.065,0.143
H13,-1.530,1.161,2.533,0.075,-0.178,-0.016,-6.274,3.915,-1.807,0.569
H14,0.066,1.516,3.342,0.141,0.002,-0.094,-1.817,-0.748,-0.367,0.112
H15,-1.076,0.007,3.631,-0.038,-0.021,0.023,0.766,1.108,-0.495,0.032
H16,-1.083,-1.524,1.793,-0.012,-0.049,0.066,0.740,1.717,-2.147,0.117
H17,-1.787,-0.025,0.614,-0.144,0.125,-0.090,3.024,-1.994,0.618,0.370
H18,1.074,-1.629,0.294,0.126,0.100,-0.082,0.736,-0.790,0.934,0.031
H19,-0.600,-1.932,-0.624,-0.113,-0.088,0.027,2.721,2.592,1.623,0.246
H20,1.089,0.629,-0.257,-0.127,-0.039,0.047,3.991,4.455,3.689,0.254
H21,-0.871,2.432,-2.297,0.048,0.046,-0.038,2.017,-2.337,1.443,0.033

Sum of the work: 6.521 eV. Energy above the relaxed shape: 6.782 eV

# C1=NCCO1

atom,x (Å),y (Å),z (Å),dx (Å),dy (Å),dz (Å),Fx (eV/Å),Fy (eV/Å),Fz (eV/Å),work (eV)
C1,0.045,0.616,1.233,-0.103,-0.021,-0.061,3.431,2.565,7.353,0.428
N2,-0.732,1.089,0.461,-0.047,-0.035,-0.016,-4.132,2.434,-3.072,-0.079
C3,-0.562,0.272,-0.720,0.028,-0.018,0.012,-2.625,-1.111,1.322,0.019
C4,0.431,-0.756,-0.429,-0.004,0.046,-0.051,-3.751,-3.176,4.207,0.173
O5,0.830,-0.326,0.884,-0.052,0.121,-0.067,3.267,-3.135,0.319,0.285
H6,0.347,1.134,2.276,0.003,0.117,-0.010,-1.005,-1.559,-2.305,0.081
H7,-1.506,-0.124,-0.950,0.064,-0.007,0.021,-1.331,-0.791,-0.365,0.044
H8,-0.356,0.851,-1.484,-0.086,-0.058,0.084,1.428,2.979,-3.795,0.307
H9,-0.071,-1.833,-0.209,-0.073,-0.035,0.120,1.370,2.268,-1.116,0.157
H10,1.239,-0.767,-1.001,-0.063,0.047,0.030,3.348,-0.474,-2.548,0.155

Sum of the work: 1.569 eV. Energy above the relaxed shape: 1.539 eV

# COC(=O)C[C@H](C#N)C(C)(C)C

atom,x (Å),y (Å),z (Å),dx (Å),dy (Å),dz (Å),Fx (eV/Å),Fy (eV/Å),Fz (eV/Å),work (eV)
C1,-2.922,0.059,2.773,0.000,0.000,0.000,0.015,-0.001,0.029,0.000
O2,-1.563,0.356,2.422,0.000,0.000,0.000,0.005,0.002,-0.001,0.000
C3,-0.990,-0.542,1.610,0.000,0.000,0.000,-0.032,-0.017,-0.002,0.000
O4,-1.559,-1.511,1.176,0.000,0.000,0.000,0.014,0.009,0.003,0.000
C5,0.457,-0.200,1.361,0.000,0.000,0.000,0.014,0.015,-0.004,0.000
C6,0.957,-0.744,0.016,0.000,0.000,0.000,-0.031,0.041,0.031,0.000
C7,2.392,-1.028,0.115,0.000,0.000,0.000,8.845,-1.589,0.688,0.000
N8,3.642,-1.248,0.210,0.113,-0.020,0.009,-8.842,1.565,-0.677,0.518
C9,0.675,0.168,-1.209,0.000,0.000,0.000,0.028,0.011,-0.057,0.000
C10,1.472,1.468,-1.126,0.000,0.000,0.000,-0.005,0.010,-0.013,0.000
C11,1.080,-0.593,-2.470,0.000,0.000,0.000,0.014,0.018,-0.016,0.000
C12,-0.816,0.488,-1.280,0.000,0.000,0.000,-0.020,0.001,0.016,0.000
H13,-2.984,-0.920,3.238,0.000,0.000,0.000,-0.004,0.006,0.001,0.000
H14,-3.217,0.837,3.468,0.000,0.000,0.000,-0.002,-0.007,-0.011,0.000
H15,-3.550,0.075,1.887,0.000,0.000,0.000,-0.005,-0.002,-0.021,0.000
H16,0.604,0.874,1.448,0.000,0.000,0.000,-0.001,-0.007,0.000,0.000
H17,1.017,-0.662,2.175,0.000,0.000,0.000,0.011,-0.001,0.009,0.000
H18,0.451,-1.698,-0.153,0.000,0.000,0.000,0.005,-0.032,-0.006,0.000
H19,1.287,2.065,-2.019,0.000,0.000,0.000,-0.003,-0.003,0.004,0.000
H20,2.543,1.275,-1.065,0.000,0.000,0.000,0.004,-0.006,0.000,0.000
H21,1.181,2.071,-0.266,0.000,0.000,0.000,0.003,0.004,0.014,0.000
H22,0.880,0.014,-3.353,0.000,0.000,0.000,-0.002,-0.006,0.010,0.000
H23,2.143,-0.837,-2.462,0.000,0.000,0.000,-0.014,0.002,0.006,0.000
H24,0.515,-1.521,-2.562,0.000,0.000,0.000,-0.005,-0.010,-0.001,0.000
H25,-1.145,1.089,-0.430,0.000,0.000,0.000,0.002,-0.003,-0.004,0.000
H26,-1.018,1.067,-2.181,0.000,0.000,0.000,0.007,0.001,-0.004,0.000
H27,-1.417,-0.420,-1.312,0.000,0.000,0.000,-0.004,-0.001,0.002,0.000

Sum of the work: 0.518 eV. Energy above the relaxed shape: 0.592 eV